Conformers, calculated (gas phase, atoms numbered as in the SMILES, hydrogens last, machine-learned potential, ±0.4 kJ/mol)

**C#C[C@H]1C[C@H]1C(=O)OCOc1ccc(C(=O)O)cc1**

conformer: shape, energy above the lowest (kJ/mol)
- 1: C4-C5-C6-O7 -168°; C5-C6-O8-C9 175°; C6-O8-C9-O10 -86°; O8-C9-O10-C11 -72°; C9-O10-C11-C12 3°, 0.0
- 2: C4-C5-C6-O7 16°; C5-C6-O8-C9 -172°; C6-O8-C9-O10 134°; O8-C9-O10-C11 -72°; C9-O10-C11-C12 -4°, 0.7
- 3: C4-C5-C6-O7 -169°; C5-C6-O8-C9 178°; C6-O8-C9-O10 -128°; O8-C9-O10-C11 77°; C9-O10-C11-C12 7°, 1.6
- 4: C4-C5-C6-O7 10°; C5-C6-O8-C9 178°; C6-O8-C9-O10 -85°; O8-C9-O10-C11 -74°; C9-O10-C11-C12 11°, 2.1

**C#C[C@H]1C[C@@H]1C(=O)OCOc1ccc(C(=O)O)cc1**

- 1: C4-C5-C6-O7 -29°; C5-C6-O8-C9 177°; C6-O8-C9-O10 -82°; O8-C9-O10-C11 -74°; C9-O10-C11-C12 11°, 0.0
- 2: C4-C5-C6-O7 -33°; C5-C6-O8-C9 -177°; C6-O8-C9-O10 128°; O8-C9-O10-C11 -76°; C9-O10-C11-C12 -6°, 1.9
- 3: C4-C5-C6-O7 -31°; C5-C6-O8-C9 176°; C6-O8-C9-O10 -129°; O8-C9-O10-C11 75°; C9-O10-C11-C12 5°, 2.0
- 4: C4-C5-C6-O7 -35°; C5-C6-O8-C9 -180°; C6-O8-C9-O10 177°; O8-C9-O10-C11 -76°; C9-O10-C11-C12 -173°, 4.3
- 5: C4-C5-C6-O7 -21°; C5-C6-O8-C9 166°; C6-O8-C9-O10 -99°; O8-C9-O10-C11 67°; C9-O10-C11-C12 82°, 6.4

**C#C[C@H]1C[C@H]1C[C@H]1OCO[C@@H]1C**

- 1: C4-C5-C6-C7 152°; C5-C6-C7-O8 66°, 0.0
- 2: C4-C5-C6-C7 168°; C5-C6-C7-O8 172°, 4.0
- 3: C4-C5-C6-C7 -92°; C5-C6-C7-O8 -59°, 5.9
- 4: C4-C5-C6-C7 -86°; C5-C6-C7-O8 67°, 6.2

**C#C[C@H]1C[C@@H]1C[C@H]1OCO[C@H]1C**

- 1: C4-C5-C6-C7 86°; C5-C6-C7-O8 60°, 0.0
- 2: C4-C5-C6-C7 -150°; C5-C6-C7-O8 177°, 0.5
- 3: C4-C5-C6-C7 83°; C5-C6-C7-O8 65°, 0.6
- 4: C4-C5-C6-C7 -151°; C5-C6-C7-O8 70°, 1.4
- 5: C4-C5-C6-C7 85°; C5-C6-C7-O8 -55°, 3.5

**C#C[C@H]1C[C@@H]1C[C@H]1OCO[C@@H]1C**

- 1: C4-C5-C6-C7 -147°; C5-C6-C7-O8 -179°, 0.0
- 2: C4-C5-C6-C7 -164°; C5-C6-C7-O8 -62°, 0.8
- 3: C4-C5-C6-C7 85°; C5-C6-C7-O8 63°, 1.2
- 4: C4-C5-C6-C7 -152°; C5-C6-C7-O8 68°, 2.4

**C#C[C@H]1C[C@H]1Cc1c(N)cc(C)c2ccc(C)cc12**

- 1: C4-C5-C6-C7 176°; C5-C6-C7-C8 -103°; C7-C8-N9-H27 33°, 0.0
- 2: C4-C5-C6-C7 -46°; C5-C6-C7-C8 101°; C7-C8-N9-H27 -161°, 5.3
- 3: C4-C5-C6-C7 -87°; C5-C6-C7-C8 -78°; C7-C8-N9-H27 -28°, 6.4
- 4: C4-C5-C6-C7 -81°; C5-C6-C7-C8 -78°; C7-C8-N9-H27 -157°, 6.5
- 5: C4-C5-C6-C7 -57°; C5-C6-C7-C8 96°; C7-C8-N9-H27 154°, 8.1